Proton affinities of Oc1ccnc(F)n1 (computed, gas phase, 298.15 K, machine-learned potential, ±1.9 kJ/mol):

ion formed: atom; proton affinity (kJ/mol)
Oc1cc[nH+]c(F)n1: N; 871
Oc1ccnc(F)[nH+]1: N; 836
[OH2+]c1ccnc(F)n1: O; 668